**Enthalpies of isomers of C14H12N2O2 (computed, gas phase, 298.15 K, ±1.2 kJ/mol)**

isomer: ΔH relative to the lowest isomer listed (kJ/mol)
O=C1N[C@H](Oc2ccccc2)[C@@H]1c1ccncc1: 3
O=C1N[C@H](Oc2ccccc2)[C@H]1c1ccncc1: 0